Computed enthalpies of isomers (gas phase, 298.15 K, machine-learned potential, ±0.013 eV):

C12H18N6O3

isomer,relative enthalpy (eV)
O=C(Nc1cn[nH]n1)N[C@@H]1CC[C@@H]2NC[C@H](C(=O)O)[C@H]2C1,0.000
O=C(Nc1cn[nH]n1)N[C@@H]1CC[C@@H]2NC[C@@H](C(=O)O)[C@H]2C1,0.097
O=C(Nc1cn[nH]n1)N[C@@H]1CC[C@H]2NC[C@@H](C(=O)O)[C@@H]2C1,0.109
O=C(Nc1cn[nH]n1)N[C@@H]1CC[C@@H]2NC[C@@H](C(=O)O)[C@@H]2C1,0.117

C6H13NO2

isomer,relative enthalpy (eV)
CC(C)(CN)CC(=O)O,0.000
CC(C)(CCN)C(=O)O,0.069
CC(C)(CCO)C(N)=O,0.130
COC(=O)CC(C)(C)N,0.337

C10H19NO4S

isomer,relative enthalpy (eV)
COC(=O)[C@@]1(C)C[C@](N)(OC)[C@H](CO)CS1,0.000
COC(=O)[C@@]1(C)C[C@](N)(OC)[C@@H](CO)CS1,0.052
COC(=O)[C@@]1(C)C[C@@](N)(OC)[C@H](CO)CS1,0.055
COC(=O)[C@@]1(C)C[C@@](N)(OC)[C@@H](CO)CS1,0.168